## Computed reaction thermochemistry (isolated molecules, 298.15 K, from a machine-learned potential, ±0.02 eV)

| reaction | ΔH (eV) |
| --- | --- |
| CCCC1C=CC=C1 -> C1=CC(C2CC2)C=C1 + [H][H] (hydrogen) | 1.564 |
| ClC1CC=CC1C1CC1 -> C1=CC(C2CC2)C=C1 + Cl (hydrogen chloride) | 0.519 |
| BrC1C=CC(C2CC2)C1Br -> C1=CC(C2CC2)C=C1 + BrBr (bromine) | 1.160 |
| BrC1C=CC(C2CC2)C1 -> C1=CC(C2CC2)C=C1 + Br (hydrogen bromide) | 0.652 |